Calculated positions (Å) and forces (eV/Å, ±0.009), one bond to hydrogen stretched or pressed. Atoms in the order of the SMILES, hydrogens last

molecule                     bond     relaxed length (Å)  length (Å)  force on H, away from its neighbour (eV/Å)  energy above the relaxed shape (eV)
O=C(O)CC(=O)COc1ccccc1       C12–H22  1.080               1.296       -4.204                                      0.554
C=C(CO/C=C\OC(C)=O)c1ccco1   C3–H18   1.088               1.002       3.732                                       0.149
C#CC/C(C)=C\CN               C3–H10   1.088               1.413       -4.507                                      0.996
C[S@](=O)[C@H](O)/C=C\CN     N9–H20   1.011               0.931       4.604                                       0.170
N#CC/C=N\C(=O)CCO            O10–H18  0.959               1.151       -5.209                                      0.621
O=NOCC(=O)NCCc1ccccc1        C14–H26  1.081               0.952       6.609                                       0.375
Nc1ccc(/C=C/C(=O)CC(F)F)cc1  N1–H17   1.006               1.307       -5.629                                      1.156

**O=C(O)CC(=O)COc1ccccc1**

O1: at (0.206, -3.541, 0.522); force (-0.020, -0.018, 0.017)
C2: at (0.899, -2.753, -0.065); force (0.027, 0.016, -0.024)
O3: at (1.259, -2.905, -1.351); force (-0.003, 0.000, 0.005)
C4: at (1.500, -1.514, 0.540); force (0.012, -0.023, 0.023)
C5: at (0.760, -1.084, 1.788); force (-0.036, 0.008, -0.023)
O6: at (1.320, -0.905, 2.842); force (0.021, 0.004, 0.019)
C7: at (-0.745, -0.895, 1.668); force (0.014, -0.009, 0.010)
O8: at (-1.161, -0.631, 0.344); force (-0.004, 0.023, -0.008)
C9: at (-0.885, 0.611, -0.159); force (-0.001, -0.030, -0.005)
C10: at (-1.318, 0.834, -1.467); force (0.044, 0.057, 0.072)
C11: at (-1.077, 2.056, -2.072); force (-0.012, 0.148, -0.154)
C12: at (-0.404, 3.066, -1.385); force (0.663, 3.323, -1.651)
C13: at (0.026, 2.834, -0.089); force (0.070, 0.206, -0.031)
C14: at (-0.207, 1.607, 0.537); force (-0.029, 0.009, -0.058)
H15: at (0.861, -3.734, -1.649); force (0.002, 0.002, -0.002)
H16: at (2.536, -1.718, 0.808); force (-0.010, -0.001, -0.008)
H17: at (1.489, -0.712, -0.199); force (0.002, 0.013, -0.011)
H18: at (-1.066, -0.121, 2.365); force (-0.001, -0.001, -0.007)
H19: at (-1.211, -1.839, 1.940); force (-0.004, -0.008, 0.006)
H20: at (-1.841, 0.041, -1.980); force (-0.004, -0.001, -0.022)
H21: at (-1.417, 2.223, -3.084); force (0.001, -0.008, 0.009)
H22: at (-0.180, 4.208, -1.955); force (-0.728, -3.706, 1.847)
H23: at (0.552, 3.606, 0.456); force (-0.007, -0.015, -0.003)
H24: at (0.142, 1.456, 1.547); force (0.002, 0.012, -0.005)

**C=C(CO/C=C\OC(C)=O)c1ccco1**

C1: at (2.109, 1.898, 2.124); force (0.022, -0.027, 0.000)
C2: at (1.277, 0.883, 1.858); force (0.029, 0.067, -0.029)
C3: at (-0.213, 1.087, 1.881); force (1.494, 2.020, -2.463)
O4: at (-0.860, 0.694, 0.673); force (0.007, 0.043, -0.105)
C5: at (-0.489, 1.417, -0.415); force (-0.019, -0.019, -0.010)
C6: at (-1.026, 1.221, -1.616); force (-0.005, 0.008, -0.006)
O7: at (-1.997, 0.255, -1.786); force (0.012, 0.012, -0.006)
C8: at (-2.514, 0.128, -3.035); force (-0.007, -0.009, 0.022)
C9: at (-3.565, -0.937, -3.053); force (0.007, -0.016, -0.009)
O10: at (-2.165, 0.792, -3.973); force (0.007, 0.008, -0.016)
C11: at (1.743, -0.460, 1.570); force (0.021, 0.025, 0.009)
C12: at (1.092, -1.605, 1.220); force (-0.053, -0.036, -0.019)
C13: at (2.096, -2.611, 1.066); force (0.002, 0.040, 0.005)
C14: at (3.277, -2.001, 1.329); force (0.007, -0.022, 0.008)
O15: at (3.087, -0.693, 1.638); force (-0.003, 0.001, 0.000)
H16: at (3.179, 1.756, 2.150); force (-0.002, 0.005, 0.003)
H17: at (1.719, 2.884, 2.334); force (0.001, 0.007, -0.002)
H18: at (-0.635, 0.517, 2.589); force (-1.567, -2.133, 2.631)
H19: at (-0.432, 2.135, 2.098); force (0.037, 0.041, -0.041)
H20: at (0.281, 2.165, -0.286); force (-0.003, -0.004, 0.004)
H21: at (-0.740, 1.786, -2.487); force (-0.002, -0.012, 0.017)
H22: at (-4.380, -0.648, -2.393); force (-0.010, 0.000, 0.009)
H23: at (-3.152, -1.871, -2.679); force (0.002, 0.013, -0.002)
H24: at (-3.932, -1.063, -4.065); force (-0.001, -0.001, 0.001)
H25: at (0.031, -1.700, 1.063); force (0.032, 0.003, 0.006)
H26: at (1.957, -3.640, 0.791); force (-0.001, -0.022, -0.003)
H27: at (4.295, -2.343, 1.344); force (-0.006, 0.008, -0.005)

**C#CC/C(C)=C\CN**

C1: at (-2.735, -1.681, -0.408); force (-0.063, -0.063, -0.058)
C2: at (-1.930, -1.085, 0.261); force (0.154, 0.415, 0.186)
C3: at (-0.934, -0.361, 1.056); force (-1.069, 3.293, 0.136)
C4: at (0.458, -0.500, 0.479); force (-0.173, 0.351, 0.000)
C5: at (1.021, -1.889, 0.538); force (-0.098, -0.061, 0.067)
C6: at (1.151, 0.512, -0.052); force (0.003, 0.076, -0.013)
C7: at (0.715, 1.932, -0.230); force (0.058, 0.033, -0.036)
N8: at (0.668, 2.237, -1.664); force (0.002, 0.026, -0.001)
H9: at (-3.449, -2.207, -0.992); force (0.007, -0.003, 0.003)
H10: at (-1.322, 0.994, 1.157); force (1.134, -4.358, -0.240)
H11: at (-0.941, -0.768, 2.070); force (-0.087, 0.296, 0.025)
H12: at (0.369, -2.589, 0.013); force (0.015, 0.007, 0.004)
H13: at (1.092, -2.231, 1.573); force (0.007, -0.006, -0.012)
H14: at (2.011, -1.930, 0.092); force (0.011, 0.020, -0.012)
H15: at (2.135, 0.293, -0.451); force (0.013, -0.009, -0.007)
H16: at (-0.229, 2.124, 0.286); force (0.073, 0.017, -0.047)
H17: at (1.462, 2.591, 0.217); force (0.012, -0.003, -0.003)
H18: at (-0.042, 1.669, -2.108); force (-0.005, 0.001, 0.000)
H19: at (0.411, 3.204, -1.811); force (0.006, -0.033, 0.006)

**C[S@](=O)[C@H](O)/C=C\CN**

C1: at (-1.737, -1.724, 1.282); force (0.000, 0.002, 0.028)
S2: at (-1.265, -0.021, 1.594); force (-0.012, 0.000, 0.004)
O3: at (-2.532, 0.693, 1.937); force (0.008, -0.002, 0.000)
C4: at (-1.020, 0.498, -0.171); force (0.002, -0.005, -0.010)
O5: at (-2.282, 0.525, -0.758); force (-0.024, 0.010, 0.013)
C6: at (-0.110, -0.413, -0.912); force (0.020, 0.009, 0.010)
C7: at (1.226, -0.361, -0.897); force (-0.006, -0.023, -0.021)
C8: at (2.072, 0.633, -0.168); force (0.075, -0.042, 0.051)
N9: at (3.073, 1.174, -1.085); force (1.961, -2.295, 3.274)
H10: at (-2.514, -1.736, 0.522); force (-0.010, -0.002, -0.005)
H11: at (-0.863, -2.292, 0.972); force (0.011, -0.008, -0.006)
H12: at (-2.119, -2.104, 2.226); force (0.002, 0.008, -0.014)
H13: at (-0.605, 1.504, -0.060); force (0.002, 0.004, 0.006)
H14: at (-2.882, 0.868, -0.071); force (0.016, -0.007, -0.019)
H15: at (-0.614, -1.184, -1.480); force (-0.008, -0.009, -0.005)
H16: at (1.780, -1.089, -1.479); force (-0.012, 0.013, 0.011)
H17: at (2.606, 0.119, 0.634); force (-0.031, 0.001, -0.006)
H18: at (1.448, 1.395, 0.311); force (0.010, 0.001, -0.012)
H19: at (3.711, 1.785, -0.594); force (0.024, -0.102, 0.030)
H20: at (2.660, 1.685, -1.744); force (-2.030, 2.449, -3.330)

**N#CC/C=N\C(=O)CCO**

N1: at (-1.433, -2.950, -0.951); force (-0.001, 0.025, 0.008)
C2: at (-1.673, -1.928, -0.466); force (0.013, -0.028, -0.007)
C3: at (-1.933, -0.610, 0.111); force (0.017, 0.006, -0.001)
C4: at (-1.471, 0.464, -0.850); force (0.025, 0.007, 0.036)
N5: at (-0.597, 1.352, -0.626); force (-0.032, -0.009, -0.004)
C6: at (0.039, 1.456, 0.627); force (0.020, 0.003, -0.013)
O7: at (-0.550, 1.830, 1.613); force (-0.013, 0.002, 0.009)
C8: at (1.523, 1.180, 0.587); force (-0.057, -0.057, 0.056)
C9: at (1.848, -0.077, -0.192); force (0.073, -0.101, -0.176)
O10: at (1.093, -1.125, 0.403); force (0.258, -4.248, -2.699)
H11: at (-3.007, -0.503, 0.271); force (-0.008, -0.003, -0.004)
H12: at (-1.428, -0.531, 1.070); force (0.001, -0.003, -0.009)
H13: at (-1.943, 0.456, -1.829); force (-0.009, 0.002, -0.020)
H14: at (2.014, 2.037, 0.123); force (0.012, -0.011, -0.012)
H15: at (1.863, 1.097, 1.616); force (0.004, 0.017, 0.011)
H16: at (2.918, -0.282, -0.134); force (0.023, 0.016, -0.006)
H17: at (1.575, 0.048, -1.241); force (0.015, 0.027, -0.015)
H18: at (1.179, -2.074, -0.242); force (-0.341, 4.351, 2.846)

**O=NOCC(=O)NCCc1ccccc1**

O1: at (-1.105, -2.938, 1.616); force (-0.013, -0.011, -0.013)
N2: at (-0.328, -2.211, 2.092); force (0.024, 0.009, 0.013)
O3: at (0.987, -2.437, 1.543); force (-0.009, -0.002, -0.002)
C4: at (1.896, -1.492, 2.102); force (-0.020, 0.015, -0.001)
C5: at (2.223, -0.341, 1.166); force (0.018, 0.018, 0.031)
O6: at (2.894, 0.593, 1.570); force (-0.012, -0.018, -0.009)
N7: at (1.745, -0.450, -0.089); force (-0.006, 0.001, -0.022)
C8: at (1.845, 0.653, -1.024); force (-0.021, 0.016, 0.022)
C9: at (0.791, 1.734, -0.757); force (0.030, -0.009, -0.032)
C10: at (-0.600, 1.167, -0.786); force (0.006, 0.003, 0.068)
C11: at (-1.253, 0.940, -1.998); force (0.018, 0.010, -0.001)
C12: at (-2.508, 0.345, -2.032); force (-0.052, -0.021, -0.015)
C13: at (-3.131, -0.037, -0.847); force (0.076, 0.043, -0.112)
C14: at (-2.494, 0.187, 0.367); force (2.852, 1.730, -5.434)
C15: at (-1.237, 0.786, 0.396); force (-0.013, 0.014, -0.187)
H16: at (2.815, -2.021, 2.343); force (0.014, -0.008, 0.004)
H17: at (1.478, -1.073, 3.016); force (0.005, -0.002, -0.005)
H18: at (1.114, -1.207, -0.281); force (0.002, -0.002, 0.003)
H19: at (2.841, 1.079, -0.934); force (0.008, 0.002, -0.004)
H20: at (1.725, 0.248, -2.027); force (0.001, -0.004, -0.010)
H21: at (0.998, 2.181, 0.215); force (-0.005, 0.000, 0.005)
H22: at (0.901, 2.514, -1.512); force (0.002, -0.001, 0.005)
H23: at (-0.773, 1.238, -2.923); force (-0.005, -0.006, 0.003)
H24: at (-3.001, 0.181, -2.980); force (0.006, 0.003, -0.001)
H25: at (-4.107, -0.501, -0.873); force (0.008, 0.002, 0.012)
H26: at (-2.915, -0.071, 1.181); force (-2.924, -1.780, 5.653)
H27: at (-0.747, 0.966, 1.344); force (0.011, -0.002, 0.027)

**Nc1ccc(/C=C/C(=O)CC(F)F)cc1**

N1: at (2.229, 4.296, 1.860); force (-3.116, 3.139, 2.459)
C2: at (1.630, 3.155, 1.348); force (-0.290, 0.294, 0.089)
C3: at (2.283, 2.370, 0.397); force (0.089, 0.003, -0.057)
C4: at (1.699, 1.199, -0.063); force (-0.005, 0.017, 0.050)
C5: at (0.452, 0.771, 0.403); force (0.013, -0.026, -0.027)
C6: at (-0.115, -0.461, -0.125); force (-0.023, 0.000, -0.004)
C7: at (-1.310, -0.997, 0.185); force (0.020, 0.005, -0.012)
C8: at (-1.823, -2.253, -0.372); force (-0.021, 0.007, 0.015)
O9: at (-2.900, -2.694, -0.011); force (0.011, 0.003, -0.007)
C10: at (-0.985, -3.026, -1.376); force (0.011, -0.003, -0.017)
C11: at (-1.819, -4.005, -2.156); force (-0.023, 0.001, 0.022)
F12: at (-2.603, -3.333, -3.039); force (0.002, -0.006, 0.000)
F13: at (-1.000, -4.809, -2.889); force (0.007, -0.006, -0.004)
C14: at (-0.193, 1.566, 1.360); force (0.009, 0.002, 0.029)
C15: at (0.382, 2.732, 1.824); force (-0.051, -0.076, 0.012)
H16: at (2.920, 4.723, 1.268); force (-0.117, 0.315, -0.055)
H17: at (1.410, 5.171, 2.381); force (3.467, -3.697, -2.460)
H18: at (3.251, 2.676, 0.021); force (-0.014, 0.001, -0.006)
H19: at (2.219, 0.605, -0.803); force (0.005, 0.002, 0.000)
H20: at (0.515, -0.978, -0.842); force (0.002, 0.004, 0.005)
H21: at (-1.980, -0.527, 0.893); force (-0.001, -0.009, 0.000)
H22: at (-0.215, -3.578, -0.834); force (0.006, -0.001, 0.003)
H23: at (-0.486, -2.368, -2.086); force (-0.005, 0.004, 0.002)
H24: at (-2.460, -4.629, -1.541); force (0.006, 0.007, -0.010)
H25: at (-1.157, 1.269, 1.748); force (0.000, 0.005, -0.001)
H26: at (-0.132, 3.329, 2.567); force (0.018, 0.014, -0.029)